## Isomers of C5H8O3, computed (isolated molecules, 298.15 K, machine-learned potential, ±0.008 eV)

isomer,ΔH relative to the lowest isomer listed (eV)
O=C[C@@H]1C[C@@H](O)CO1,0.063
O=C[C@@H]1C[C@H](O)CO1,0.000